**Computed heats of reaction (gas phase, 298.15 K, ±3 kJ/mol)**

reaction	type	reaction enthalpy (kJ/mol)
NS(=O)(=O)c1cnsn1 + O[N+](=O)[O-] (nitric acid) → NS(=O)(=O)c1nsnc1[N+](=O)[O-] + O (water)	nitration of the aromatic ring with nitric acid	-79.1
NS(=O)(=O)c1cnsn1 + ClCl (chlorine) → NS(=O)(=O)c1nsnc1Cl + Cl (hydrogen chloride)	chlorination of the aromatic ring	-106.0
COC1CN(C=O)CCO1 + ClCl (chlorine) → COC1CN(C=O)C(Cl)CO1 + Cl (hydrogen chloride)	chlorination of a saturated carbon	-126.5
COC1CN(C=O)CCO1 + ClCl (chlorine) → COC1OCCN(C=O)C1Cl + Cl (hydrogen chloride)	chlorination of a saturated carbon	-126.7
NC(O)CCC(=O)O + CN (methylamine) → CNC(=O)CCC(N)O + O (water)	condensation of the acid with methylamine	-23.4
NC(O)CCC(=O)O + CO (methanol) → COC(=O)CCC(N)O + O (water)	esterification with methanol	-17.8
C=Cc1cc(CO)n[nH]1 + O (water) → OCCc1cc(CO)n[nH]1	addition of water to the C=C bond	-37.3
C=Cc1cc(CO)n[nH]1 + Br (hydrogen bromide) → CC(Br)c1cc(CO)n[nH]1	addition of hydrogen bromide to the C=C bond	-66.2
CC(=O)c1ccc(C#N)[nH]1 + ClCl (chlorine) → CC(=O)c1cc(Cl)c(C#N)[nH]1 + Cl (hydrogen chloride)	chlorination of the aromatic ring	-106.3
CC(=O)c1ccc(C#N)[nH]1 + O[N+](=O)[O-] (nitric acid) → CC(=O)c1[nH]c(C#N)cc1[N+](=O)[O-] + O (water)	nitration of the aromatic ring with nitric acid	-95.3
C=CCC=CC(C)(C)C + BrBr (bromine) → C=CCC(Br)C(Br)C(C)(C)C	addition of bromine to the C=C bond	-110.0
C=CCC=CC(C)(C)C + Br (hydrogen bromide) → C=CCC(Br)CC(C)(C)C	addition of hydrogen bromide to the C=C bond	-65.5
COC(=O)c1cccc(NC(=O)CBr)c1 + O (water) → COC(=O)c1cccc(N)c1 + O=C(O)CBr	hydrolysis of the C(=O)-N bond	23.7
COC(=O)c1cccc(NC(=O)CBr)c1 + O[N+](=O)[O-] (nitric acid) → COC(=O)c1ccc([N+](=O)[O-])c(NC(=O)CBr)c1 + O (water)	nitration of the aromatic ring with nitric acid	-114.1
CC(CCN)C(=O)O + CN (methylamine) → CNC(=O)C(C)CCN + O (water)	condensation of the acid with methylamine	-33.2
CC(CCN)C(=O)O + C (methane) → CC(C)C(=O)O + CCN (ethylamine)	exchange of groups with methane	16.2
C#CC1CCC(OC(C)=O)CC1 + ClCl (chlorine) → C#CC1CCC(Cl)(OC(C)=O)CC1 + Cl (hydrogen chloride)	chlorination of a saturated carbon	-123.9
C#CC1CCC(OC(C)=O)CC1 + ClCl (chlorine) → C#CC1CCC(OC(C)=O)CC1Cl + Cl (hydrogen chloride)	chlorination of a saturated carbon	-127.2
CC(C)c1cccc(C(=O)NCF)c1 + ClCl (chlorine) → CC(C)(Cl)c1cccc(C(=O)NCF)c1 + Cl (hydrogen chloride)	chlorination of a saturated carbon	-122.3
CC(C)c1cccc(C(=O)NCF)c1 + C (methane) → Cc1cccc(C(C)C)c1 + O=CNCF	exchange of groups with methane	37.8
COC(=O)C1CCN(NC(C)=O)CC1 + ClCl (chlorine) → COC(=O)C1(Cl)CCN(NC(C)=O)CC1 + Cl (hydrogen chloride)	chlorination of a saturated carbon	-118.7
COC(=O)C1CCN(NC(C)=O)CC1 + O (water) → CC(=O)O (acetic acid) + COC(=O)C1CCN(N)CC1	hydrolysis of the C(=O)-N bond	17.6
C#CCc1cccc(C#C)c1 + [H][H] (hydrogen) → C#CCc1cccc(C=C)c1	hydrogenation of the C#C bond to C=C	-171.0
C#CCc1cccc(C#C)c1 + C (methane) → C#CC (propyne) + C#Cc1cccc(C)c1	exchange of groups with methane	1.3